Computed electron affinities of radicals (isolated molecules, 298.15 K, from a machine-learned potential, ±2 kJ/mol)

{"radical": "[CH2]S(=O)c1ccc(COC)cc1", "anion": "[CH2-]S(=O)c1ccc(COC)cc1", "electron_affinity_kj_per_mol": 199}
{"radical": "C=CC([O])NC(=O)c1ccccc1", "anion": "C=CC([O-])NC(=O)c1ccccc1", "electron_affinity_kj_per_mol": 271}
{"radical": "C=CC(O)[N]C(=O)c1ccccc1", "anion": "C=CC(O)[N-]C(=O)c1ccccc1", "electron_affinity_kj_per_mol": 325}
{"radical": "COC(=O)[CH]NC(=O)C(N)C=O", "anion": "COC(=O)[CH-]NC(=O)C(N)C=O", "electron_affinity_kj_per_mol": 199}
{"radical": "COC(=O)C[N]C(=O)C(N)C=O", "anion": "COC(=O)C[N-]C(=O)C(N)C=O", "electron_affinity_kj_per_mol": 335}
{"radical": "COC(=O)CNC(=O)[C](N)C=O", "anion": "COC(=O)CNC(=O)[C-](N)C=O", "electron_affinity_kj_per_mol": 210}
{"radical": "[CH2]C(=O)C1CCN(C(=O)O)C1", "anion": "[CH2-]C(=O)C1CCN(C(=O)O)C1", "electron_affinity_kj_per_mol": 216}
{"radical": "CC(=O)[C]1CCN(C(=O)O)C1", "anion": "CC(=O)[C-]1CCN(C(=O)O)C1", "electron_affinity_kj_per_mol": 188}
{"radical": "CC(=O)C1CCN(C([O])=O)C1", "anion": "CC(=O)C1CCN(C(=O)[O-])C1", "electron_affinity_kj_per_mol": 338}
{"radical": "[CH2]C(=O)OCOC(=O)NCCO", "anion": "[CH2-]C(=O)OCOC(=O)NCCO", "electron_affinity_kj_per_mol": 255}
{"radical": "CC(=O)OCOC(=O)[N]CCO", "anion": "CC(=O)OCOC(=O)[N-]CCO", "electron_affinity_kj_per_mol": 322}
{"radical": "CC(=O)OCOC(=O)NCC[O]", "anion": "CC(=O)OCOC(=O)NCC[O-]", "electron_affinity_kj_per_mol": 251}